Enthalpies of homolysis (calculated, isolated molecules, 298.15 K, from a machine-learned potential, ±2 kJ/mol)

CC(C)(C)c1cncc(O)c1

bond: radicals formed, enthalpy of homolysis (kJ/mol)
C-H: CC(C)(C)c1[c]c(O)cnc1 + [H], 468.7
C-O: CC(C)(C)c1c[c]cnc1 + [OH], 464.5
C-H: CC(C)(C)c1[c]ncc(O)c1 + [H], 445.6
C-H: CC(C)(C)c1cn[c]c(O)c1 + [H], 443.5
C-H: [CH2]C(C)(C)c1cncc(O)c1 + [H], 429.0
C-C: C[C](C)C + Oc1c[c]cnc1, 413.9
O-H: CC(C)(C)c1cncc([O])c1 + [H], 366.2
C-C: [CH3] + C[C](C)c1cncc(O)c1, 318.2

Nc1nc(=O)[nH]cc1[SiH3]

N-H: [NH]c1nc(=O)[nH]cc1[SiH3] + [H], 465.0
C-H: Nc1nc(=O)[nH][c]c1[SiH3] + [H], 463.7
C-N: [NH2] + O=c1n[c]c([SiH3])c[nH]1, 448.7
N-H: NC1=NC(=O)[N]C=C1[SiH3] + [H], 436.0
C-Si: Nc1[c]c[nH]c(=O)n1 + [SiH3], 435.7
Si-H: Nc1nc(=O)[nH]cc1[SiH2] + [H], 378.4